**Conformers, computed (isolated molecules, atoms numbered as in the SMILES, hydrogens last, ±0.1 kcal/mol)**

C[C@H](C(F)F)[C@H]1C[C@@H](B(O)O)S[C@H]1C=O:

conformer: shape, relative energy (kcal/mol)
1: C1-C2-C3-F4 166°; C1-C2-C6-C7 180°; C7-C8-B9-O10 -82°; C8-B9-O10-H25 177°; C8-B9-O11-H26 5°, 0.00
2: C1-C2-C3-F4 165°; C1-C2-C6-C7 -180°; C7-C8-B9-O10 -81°; C8-B9-O10-H25 -3°; C8-B9-O11-H26 5°, 2.52
3: C1-C2-C3-F4 -63°; C1-C2-C6-C7 -180°; C7-C8-B9-O10 -161°; C8-B9-O10-H25 -176°; C8-B9-O11-H26 175°, 4.05
4: C1-C2-C3-F4 -63°; C1-C2-C6-C7 -56°; C7-C8-B9-O10 7°; C8-B9-O10-H25 175°; C8-B9-O11-H26 -176°, 8.82

C[C@H](C(F)F)[C@H]1C[C@@H](B(O)O)S[C@@H]1C=O:

1: C1-C2-C3-F4 -179°; C1-C2-C6-C7 -61°; C7-C8-B9-O10 -87°; C8-B9-O10-H25 177°; C8-B9-O11-H26 5°, 0.00
2: C1-C2-C3-F4 -56°; C1-C2-C6-C7 82°; C7-C8-B9-O10 -88°; C8-B9-O10-H25 177°; C8-B9-O11-H26 5°, 1.15
3: C1-C2-C3-F4 -179°; C1-C2-C6-C7 81°; C7-C8-B9-O10 0°; C8-B9-O10-H25 178°; C8-B9-O11-H26 -2°, 3.09
4: C1-C2-C3-F4 -62°; C1-C2-C6-C7 175°; C7-C8-B9-O10 11°; C8-B9-O10-H25 178°; C8-B9-O11-H26 -178°, 5.07
5: C1-C2-C3-F4 -75°; C1-C2-C6-C7 178°; C7-C8-B9-O10 -165°; C8-B9-O10-H25 -178°; C8-B9-O11-H26 178°, 5.87

C[C@H](C(F)F)[C@H]1CC[C@H](F)[C@@](OC(F)(F)F)(C(=O)O)C1:

1: C1-C2-C3-F4 173°; C1-C2-C6-C7 -75°; C9-C11-O12-C13 -172°; C11-O12-C13-F14 86°; C9-C11-C17-O18 83°; C2 on C6 equatorial; F10 on C9 equatorial; O12 on C11 axial; C17 on C11 equatorial, 0.00
2: C1-C2-C3-F4 54°; C1-C2-C6-C7 177°; C9-C11-O12-C13 -172°; C11-O12-C13-F14 -32°; C9-C11-C17-O18 80°; C2 on C6 equatorial; F10 on C9 equatorial; O12 on C11 axial; C17 on C11 equatorial, 0.10
3: C1-C2-C3-F4 62°; C1-C2-C6-C7 -74°; C9-C11-O12-C13 -171°; C11-O12-C13-F14 94°; C9-C11-C17-O18 -108°; C2 on C6 equatorial; F10 on C9 equatorial; O12 on C11 axial; C17 on C11 equatorial, 0.86
4: C1-C2-C3-F4 55°; C1-C2-C6-C7 177°; C9-C11-O12-C13 -170°; C11-O12-C13-F14 -28°; C9-C11-C17-O18 -108°; C2 on C6 equatorial; F10 on C9 equatorial; O12 on C11 axial; C17 on C11 equatorial, 1.30
5: C1-C2-C3-F4 -179°; C1-C2-C6-C7 78°; C9-C11-O12-C13 62°; C11-O12-C13-F14 -89°; C9-C11-C17-O18 -156°; C2 on C6 equatorial; F10 on C9 equatorial; O12 on C11 axial; C17 on C11 equatorial, 1.65

C[C@H](C(F)F)[C@H]1CC[C@@H](F)[C@@](OC(F)(F)F)(C(=O)O)C1:

1: C1-C2-C3-F4 56°; C1-C2-C6-C7 -74°; C9-C11-O12-C13 -177°; C11-O12-C13-F14 81°; C9-C11-C17-O18 -62°; C2 on C6 equatorial; F10 on C9 axial; O12 on C11 axial; C17 on C11 equatorial, 0.00
2: C1-C2-C3-F4 -64°; C1-C2-C6-C7 176°; C9-C11-O12-C13 -177°; C11-O12-C13-F14 -37°; C9-C11-C17-O18 -63°; C2 on C6 equatorial; F10 on C9 axial; O12 on C11 axial; C17 on C11 equatorial, 0.18
3: C1-C2-C3-F4 176°; C1-C2-C6-C7 -78°; C9-C11-O12-C13 75°; C11-O12-C13-F14 66°; C9-C11-C17-O18 -20°; C2 on C6 equatorial; F10 on C9 axial; O12 on C11 axial; C17 on C11 equatorial, 2.49
4: C1-C2-C3-F4 175°; C1-C2-C6-C7 -79°; C9-C11-O12-C13 78°; C11-O12-C13-F14 66°; C9-C11-C17-O18 147°; C2 on C6 equatorial; F10 on C9 axial; O12 on C11 axial; C17 on C11 equatorial, 2.57
5: C1-C2-C3-F4 162°; C1-C2-C6-C7 174°; C9-C11-O12-C13 72°; C11-O12-C13-F14 -176°; C9-C11-C17-O18 -17°; C2 on C6 equatorial; F10 on C9 axial; O12 on C11 axial; C17 on C11 equatorial, 3.05

C[C@H](C(F)F)[C@@H]1CC[C@H](F)[C@@](OC(F)(F)F)(C(=O)O)C1:

1: C1-C2-C3-F4 63°; C1-C2-C6-C7 59°; C9-C11-O12-C13 58°; C11-O12-C13-F14 -77°; C9-C11-C17-O18 6°; C2 on C6 equatorial; F10 on C9 axial; O12 on C11 equatorial; C17 on C11 axial, 0.00
2: C1-C2-C3-F4 62°; C1-C2-C6-C7 58°; C9-C11-O12-C13 -172°; C11-O12-C13-F14 79°; C9-C11-C17-O18 117°; C2 on C6 equatorial; F10 on C9 axial; O12 on C11 equatorial; C17 on C11 axial, 0.44
3: C1-C2-C3-F4 180°; C1-C2-C6-C7 58°; C9-C11-O12-C13 165°; C11-O12-C13-F14 54°; C9-C11-C17-O18 -28°; C2 on C6 equatorial; F10 on C9 axial; O12 on C11 equatorial; C17 on C11 axial, 1.73
4: C1-C2-C3-F4 -177°; C1-C2-C6-C7 -158°; C9-C11-O12-C13 58°; C11-O12-C13-F14 165°; C9-C11-C17-O18 6°; C2 on C6 equatorial; F10 on C9 axial; O12 on C11 equatorial; C17 on C11 axial, 1.82
5: C1-C2-C3-F4 163°; C1-C2-C6-C7 -54°; C9-C11-O12-C13 57°; C11-O12-C13-F14 -78°; C9-C11-C17-O18 8°; C2 on C6 equatorial; F10 on C9 axial; O12 on C11 equatorial; C17 on C11 axial, 1.90

C[C@H](C(F)F)[C@@H]1CC[C@@H](F)[C@](OC(F)(F)F)(C(=O)O)C1:

1: C1-C2-C3-F4 179°; C1-C2-C6-C7 58°; C9-C11-O12-C13 -63°; C11-O12-C13-F14 -153°; C9-C11-C17-O18 -26°; C2 on C6 equatorial; F10 on C9 equatorial; O12 on C11 axial; C17 on C11 equatorial, 0.00
2: C1-C2-C3-F4 59°; C1-C2-C6-C7 -174°; C9-C11-O12-C13 -63°; C11-O12-C13-F14 -153°; C9-C11-C17-O18 -24°; C2 on C6 equatorial; F10 on C9 equatorial; O12 on C11 axial; C17 on C11 equatorial, 0.34
3: C1-C2-C3-F4 60°; C1-C2-C6-C7 -172°; C9-C11-O12-C13 172°; C11-O12-C13-F14 26°; C9-C11-C17-O18 107°; C2 on C6 equatorial; F10 on C9 equatorial; O12 on C11 axial; C17 on C11 equatorial, 0.61
4: C1-C2-C3-F4 -79°; C1-C2-C6-C7 -67°; C9-C11-O12-C13 171°; C11-O12-C13-F14 24°; C9-C11-C17-O18 109°; C2 on C6 equatorial; F10 on C9 equatorial; O12 on C11 axial; C17 on C11 equatorial, 1.16